## Proton affinities (calculated, isolated molecules, 298.15 K, machine-learned potential, ±2 kJ/mol)

### CSCC=CC(=O)CCc1ccccc1

ion formed: atom, proton affinity (kJ/mol)
- CSCC=CC(=[OH+])CCc1ccccc1: O, 895
- C[SH+]CC=CC(=O)CCc1ccccc1: S, 887

### CSCC=CC(=O)CF

- C[SH+]CC=CC(=O)CF: S, 854

### CSCC=CC(=O)CN

- CSCC=CC(=O)C[NH3+]: N, 926
- CSCC=CC(=[OH+])CN: O, 899
- C[SH+]CC=CC(=O)CN: S, 831

### CSCC=CC(=O)CNC(C)=O

- CSCC=CC(=O)CNC(C)=[OH+]: O, 914
- CSCC=CC(=[OH+])CNC(C)=O: O, 910
- C[SH+]CC=CC(=O)CNC(C)=O: S, 899

### CSCC=CC(=O)CSC

- CSCC=CC(=[OH+])CSC: O, 884
- CSCC(=O)C=CC[SH+]C: S, 871
- CSCC=CC(=O)C[SH+]C: S, 859

### CSCC=CC(=O)Cc1ccccc1

- CSCC=CC(=[OH+])Cc1ccccc1: O, 886
- C[SH+]CC=CC(=O)Cc1ccccc1: S, 843

### N#CCC(=O)C=CCC(N)=O

- N#CCC(=O)C=CCC(N)=[OH+]: O, 901
- [NH+]#CCC(=O)C=CCC(N)=O: N, 809

### N#CCC(=O)C=CCCc1ccccc1

- N#CCC(=[OH+])C=CCCc1ccccc1: O, 836
- [NH+]#CCC(=O)C=CCCc1ccccc1: N, 829

### N#CCC=CC(=O)CBr

- N#CCC=CC(=[OH+])CBr: O, 821
- [NH+]#CCC=CC(=O)CBr: N, 806

### N#CCC=CC(=O)CC#N

- N#CCC(=O)C=CCC#[NH+]: N, 792
- N#CCC=CC(=O)CC#[NH+]: N, 791
- N#CCC=CC(=[OH+])CC#N: O, 776

### N#CCC=CC(=O)CC1CC1

- N#CCC=CC(=[OH+])CC1CC1: O, 845
- [NH+]#CCC=CC(=O)CC1CC1: N, 821